# Geometry, computed (gas phase, Å, at the energy minimum)

## C/C(=C/[N+](=O)[O-])c1ccc(C#N)cc1, C10H8N2O2

Rotational constants (GHz): 1.433, 0.387, 0.336

22
C/C(=C/[N+](=O)[O-])c1ccc(C#N)cc1 C10H8N2O2
O -2.477 -0.628 -0.817
N 2.042 -3.958 2.811
H -0.256 1.109 1.911
H -0.008 3.400 -1.262
H 1.420 -2.904 -0.442
C 0.540 -0.957 -0.656
H 0.639 -0.797 3.204
C 1.086 -1.964 1.459
C -1.524 1.359 -1.529
C 0.428 2.574 -0.704
H 1.420 2.358 -1.102
C 0.614 -0.832 2.125
H 0.504 -1.004 -1.736
O -3.143 0.269 -2.680
N -2.442 0.241 -1.674
C -0.427 1.343 -0.769
H 0.560 2.879 0.334
H -1.821 2.192 -2.143
C 0.116 0.236 1.394
C 1.052 -2.024 0.065
C 1.612 -3.068 2.208
C 0.064 0.176 0.002

## C/C(=C/[N+](=O)[O-])c1ccc(F)cc1, C9H8FNO2

Rotational constants (GHz): 1.485, 0.487, 0.407

21
C/C(=C/[N+](=O)[O-])c1ccc(F)cc1 C9H8FNO2
H -1.652 -1.040 -2.038
F 3.918 1.486 -0.738
C 0.443 0.725 -1.316
H -0.323 0.914 -2.054
N -1.754 0.528 2.141
C -1.659 -1.542 -1.071
C 1.141 -0.243 0.773
C 2.422 0.257 0.587
O -0.976 1.457 1.988
C -2.024 -0.380 1.039
H 1.963 1.834 -2.380
H 3.209 0.084 1.306
H 0.916 -0.818 1.660
C 0.140 -0.010 -0.171
H -0.962 -2.377 -1.141
O -2.369 0.289 3.176
H -2.659 -1.924 -0.883
C -1.210 -0.592 0.001
C 2.682 0.997 -0.552
H -2.962 -0.891 1.181
C 1.717 1.246 -1.509

## C/C(=C\[N+](=O)[O-])c1ccc(F)cc1, C9H8FNO2

Rotational constants (GHz): 2.348, 0.351, 0.313

21
C/C(=C\[N+](=O)[O-])c1ccc(F)cc1 C9H8FNO2
H 1.841 -1.989 -0.934
C 0.162 -0.659 -0.876
H 0.636 -2.368 0.307
H 1.470 0.864 3.317
O -0.772 -0.256 -4.225
C -1.337 1.751 1.634
C -0.196 -0.100 -2.041
H -1.928 0.990 -0.272
N -0.089 -0.744 -3.331
H -0.629 0.881 -2.133
C 0.890 0.101 1.381
H 0.336 -2.735 -1.403
F -0.528 2.442 3.723
C 0.742 0.881 2.520
C -0.372 1.694 2.623
C -0.050 0.148 0.348
O 0.661 -1.702 -3.471
H 1.759 -0.535 1.289
H -2.203 2.382 1.764
C -1.168 0.974 0.496
C 0.774 -2.021 -0.714

## C/C(=C/[N+](=O)[O-])c1ccncc1, C8H8N2O2

Rotational constants (GHz): 1.613, 0.684, 0.556

20
C/C(=C/[N+](=O)[O-])c1ccncc1 C8H8N2O2
H 1.026 -1.711 -3.128
O 1.456 2.104 0.260
C 0.637 -1.062 -1.120
C 0.029 -0.196 1.141
C 0.497 0.791 1.908
H -1.544 -1.570 1.576
N 1.027 2.046 1.402
H 0.493 0.773 2.985
N -0.353 -0.188 -3.128
C -0.074 -0.159 -0.336
H -0.345 -1.419 2.875
C 0.471 -1.028 -2.498
C -0.939 0.720 -0.981
O 1.011 2.979 2.198
H -1.518 1.439 -0.419
C -0.484 -1.443 1.797
H -1.707 1.339 -2.886
H 1.324 -1.768 -0.674
H 0.033 -2.314 1.392
C -1.041 0.664 -2.364

## C/C(=C/[SiH3])C(=O)O, C4H8O2Si

Rotational constants (GHz): 3.481, 1.615, 1.125

15
C/C(=C/[SiH3])C(=O)O C4H8O2Si
H -0.097 -3.238 1.429
C -0.888 0.718 -0.626
C 0.558 -0.806 0.557
Si -0.762 -2.129 0.704
C 0.432 0.396 -0.030
H -1.185 -2.649 -0.606
H 2.428 1.045 0.347
H 1.531 -1.025 0.987
O -0.933 1.938 -1.193
H -1.827 2.039 -1.542
H 1.229 2.348 0.361
H 1.741 1.660 -1.164
O -1.843 -0.024 -0.615
C 1.523 1.419 -0.125
H -1.908 -1.694 1.517

## C/C(=C/[SiH3])c1ccncc1, C8H11NSi

Rotational constants (GHz): 1.700, 0.850, 0.639

21
C/C(=C/[SiH3])c1ccncc1 C8H11NSi
H 0.490 -0.246 -2.865
H 0.708 -1.633 3.078
C -1.584 0.940 -0.726
H -1.029 -0.944 1.455
C 0.018 -0.854 1.200
H -2.442 3.160 0.560
Si -1.815 1.860 0.874
H -2.716 1.136 1.796
C 0.994 -1.248 2.108
H -2.285 1.175 -1.523
H 2.141 0.054 -1.260
H -0.494 -1.608 -2.369
H -1.263 -0.171 -3.071
C 1.771 -0.316 -0.314
N 2.304 -1.188 1.864
H -0.528 2.088 1.555
C -0.605 0.074 -1.043
C 0.403 -0.363 -0.046
C 2.667 -0.723 0.665
C -0.466 -0.518 -2.417
H 3.732 -0.675 0.478